**Electron affinities of radicals, calculated (isolated molecules, 298.15 K, from a machine-learned potential, ±0.02 eV)**

radical: anion; electron affinity (eV)
- O=C[C](C=CC1CO1)C(F)(F)F: O=C[C-](C=CC1CO1)C(F)(F)F; 2.769